Reaction enthalpies from bond strengths (computed, isolated molecules, 298.15 K, bond dissociation enthalpies in kJ/mol, ±2 kJ/mol)

O=C1CC(CCO)CO1 + F (hydrogen fluoride) -> O=C1OCC(CCO)C1F + [H][H] (hydrogen): ΔH 97.3 kJ/mol
  broken: C-H in O=C1CC(CCO)CO1 400.9, F-H in F (hydrogen fluoride) 570.3
  formed: C-F in O=C1OCC(CCO)C1F 438.5, H-H in [H][H] (hydrogen) 435.4